## Calculated enthalpies of isomers (isolated molecules, 298.15 K, ±0.3 kcal/mol)

### C11H15N7

| isomer | ΔH relative to the lowest isomer listed (kcal/mol) |
| --- | --- |
| c1c[nH]c(N[C@@]23CNCC[C@@H]2Nc2nn[nH]c23)c1 | 0.0 |
| c1c[nH]c(N[C@@]23CNCC[C@H]2Nc2nn[nH]c23)c1 | 1.0 |

### C6H7NO

| isomer | ΔH relative to the lowest isomer listed (kcal/mol) |
| --- | --- |
| CC(=O)c1cc[nH]c1 | 0.0 |
| C=Cc1coc(C)n1 | 14.0 |
| C=Cc1nc(C)co1 | 15.0 |
| c1nc2c(o1)CCC2 | 16.1 |
| c1occ2c1CCN2 | 28.9 |
| c1nc(C2CC2)co1 | 29.5 |
| c1cc2c(o1)NCC2 | 29.5 |
| C=CNc1ccco1 | 30.0 |
| ONc1ccccc1 | 34.5 |
| c1noc2c1CCC2 | 38.5 |

### C8H16O3Si

| isomer | ΔH relative to the lowest isomer listed (kcal/mol) |
| --- | --- |
| CC(=O)O/C=C(\O)C[Si](C)(C)C | 0.0 |
| CC(=O)O/C=C(/O)C[Si](C)(C)C | 2.4 |